A distorted molecule, calculated positions (Å), relaxed positions (Å), forces (eV/Å, ±0.009) and work on the way back, half of force times distance (eV). Atoms in the order of the SMILES, hydrogens last

NC(=O)/C=C\C=C\Cc1ccccc1:

atom x y z x0 y0 z0 Fx Fy Fz work
N1 -0.48 -4.83 -2.78 -0.53 -4.85 -2.79 -2.98 -4.09 -2.86 0.13
C2 -0.16 -3.74 -2.17 -0.14 -3.67 -2.24 -11.72 1.18 -7.17 0.18
O3 0.80 -3.70 -1.67 0.91 -3.57 -1.61 15.34 2.02 9.52 1.26
C4 -1.06 -2.69 -2.53 -1.09 -2.56 -2.48 1.81 9.17 3.95 0.67
C5 -0.89 -1.18 -2.03 -0.93 -1.29 -2.06 -4.18 -7.12 -3.82 0.53
C6 0.10 -0.77 -1.20 0.16 -0.74 -1.28 1.41 3.23 -0.30 0.10
C7 0.16 0.59 -1.00 0.19 0.55 -0.94 3.06 -1.60 3.56 0.18
C8 1.21 1.22 0.00 1.27 1.19 -0.13 3.75 -3.00 -7.70 0.66
C9 0.75 1.82 1.11 0.72 1.80 1.15 -2.79 -1.37 3.62 0.13
C10 0.18 1.02 2.05 0.20 0.97 2.14 -1.31 -3.88 4.92 0.31
C11 -0.37 1.46 3.32 -0.33 1.51 3.31 0.78 4.04 -1.69 0.13
C12 -0.38 2.95 3.52 -0.34 2.89 3.49 1.88 -3.78 -3.46 0.20
C13 0.22 3.67 2.40 0.17 3.72 2.50 -4.41 4.24 7.44 0.59
C14 0.66 3.11 1.31 0.70 3.17 1.34 2.72 5.05 -4.07 0.14
H15 -1.32 -5.05 -3.26 -1.40 -4.96 -3.26 -0.72 0.43 -0.20 0.05
H16 0.06 -5.59 -2.61 0.05 -5.66 -2.63 1.60 -1.92 0.48 0.05
H17 -1.91 -2.79 -3.04 -1.97 -2.80 -3.05 -2.99 -0.89 -2.07 0.10
H18 -1.76 -0.52 -2.38 -1.72 -0.59 -2.32 1.40 -0.70 0.57 0.07
H19 0.93 -1.41 -1.08 0.96 -1.41 -0.99 0.73 -0.74 0.84 0.05
H20 -0.63 1.18 -1.21 -0.64 1.20 -1.24 -2.24 1.68 -0.93 0.04
H21 1.94 0.35 0.23 2.03 0.44 0.11 -0.86 1.58 -0.49 0.06
H22 1.72 2.06 -0.61 1.75 1.98 -0.71 -0.08 -1.47 0.52 0.03
H23 0.27 -0.15 2.04 0.20 -0.10 2.00 -0.15 2.38 -0.72 0.08
H24 -0.74 0.79 4.08 -0.72 0.86 4.07 0.07 -0.12 -0.20 0.00
H25 -0.67 3.39 4.43 -0.76 3.31 4.40 -0.39 0.50 0.62 -0.01
H26 0.07 4.87 2.58 0.16 4.79 2.64 0.95 -2.92 -0.98 0.13
H27 1.10 3.92 0.60 1.10 3.82 0.57 -0.69 -1.91 0.62 0.09

Sum of the work: 5.95 eV. Energy above the relaxed shape: 5.92 eV